## Reaction thermochemistry, calculated (isolated molecules, 298.15 K, from a machine-learned potential, ±2 kJ/mol)

reaction: type; reaction enthalpy (kJ/mol)
- [N-]=[N+]=CC[N+](=O)[O-] + methane, C ⇌ CC=[N+]=[N-] + nitromethane, C[N+](=O)[O-]: exchange of groups with methane; 16
- [N-]=[N+]=CC[N+](=O)[O-] + 3 hydrogen, [H][H] ⇌ [N-]=[N+]=CCN + 2 water, O: reduction of the nitro group with hydrogen; -434
- [N-]=[N+]=CC[N+](=O)[O-] + water, O ⇌ O=[N+]([O-])CCO + nitrogen, N#N: exchange of diazo nitrogen for water; -248
- [N-]=[N+]=CC[N+](=O)[O-] + methane, C ⇌ diazomethane, C=[N+]=[N-] + CC[N+](=O)[O-]: exchange of groups with methane; 7